Computed conformers (gas phase, atoms numbered as in the SMILES, hydrogens last, from a machine-learned potential, ±0.4 kJ/mol):

**COc1ccc(C(=O)CC(=O)[SiH3])cc1**

conformer: shape, relative energy (kJ/mol)
1: C1-O2-C3-C4 -180°; C5-C6-C7-O8 1°; C6-C7-C9-C10 174°; C7-C9-C10-O11 -136°, 0.00
2: C1-O2-C3-C4 0°; C5-C6-C7-O8 2°; C6-C7-C9-C10 173°; C7-C9-C10-O11 -135°, 0.05
3: C1-O2-C3-C4 179°; C5-C6-C7-O8 -10°; C6-C7-C9-C10 87°; C7-C9-C10-O11 -116°, 2.38
4: C1-O2-C3-C4 -1°; C5-C6-C7-O8 -167°; C6-C7-C9-C10 -92°; C7-C9-C10-O11 116°, 2.49
5: C1-O2-C3-C4 0°; C5-C6-C7-O8 -12°; C6-C7-C9-C10 92°; C7-C9-C10-O11 -115°, 3.20

**COc1ccc(C(=O)CC(=O)[Si](C)(C)C)cc1**

1: C1-O2-C3-C4 180°; C5-C6-C7-O8 -5°; C6-C7-C9-C10 79°; C7-C9-C10-O11 -118°; C9-C10-Si12-C13 -83°, 0.00
2: C1-O2-C3-C4 0°; C5-C6-C7-O8 -172°; C6-C7-C9-C10 -80°; C7-C9-C10-O11 115°; C9-C10-Si12-C13 -34°, 0.01
3: C1-O2-C3-C4 -179°; C5-C6-C7-O8 173°; C6-C7-C9-C10 79°; C7-C9-C10-O11 -117°; C9-C10-Si12-C13 -84°, 0.92

**CP(C)C(=O)CC(=O)C(N)=O**

1: C1-P2-C4-O5 28°; P2-C4-C6-C7 153°; C4-C6-C7-O8 119°; C6-C7-C9-N10 176°; C7-C9-N10-H20 -1°, 0.00
2: C1-P2-C4-O5 25°; P2-C4-C6-C7 153°; C4-C6-C7-O8 118°; C6-C7-C9-N10 177°; C7-C9-N10-H20 -2°, 0.10
3: C1-P2-C4-O5 121°; P2-C4-C6-C7 -62°; C4-C6-C7-O8 -80°; C6-C7-C9-N10 -176°; C7-C9-N10-H20 1°, 6.00

**CP(C)C(=O)CC(=O)CF**

1: C1-P2-C4-O5 -20°; P2-C4-C6-C7 -161°; C4-C6-C7-O8 -120°; C6-C7-C9-F10 13°, 0.00
2: C1-P2-C4-O5 30°; P2-C4-C6-C7 -167°; C4-C6-C7-O8 -113°; C6-C7-C9-F10 14°, 1.11
3: C1-P2-C4-O5 20°; P2-C4-C6-C7 111°; C4-C6-C7-O8 -98°; C6-C7-C9-F10 -175°, 4.83
4: C1-P2-C4-O5 -33°; P2-C4-C6-C7 -98°; C4-C6-C7-O8 5°; C6-C7-C9-F10 -7°, 4.93

**CP(C)C(=O)CC(=O)Cc1ccccc1**

1: C1-P2-C4-O5 129°; P2-C4-C6-C7 99°; C4-C6-C7-O8 -131°; C6-C7-C9-C10 -100°; C7-C9-C10-C11 -64°, 0.00
2: C1-P2-C4-O5 -122°; P2-C4-C6-C7 -110°; C4-C6-C7-O8 108°; C6-C7-C9-C10 -64°; C7-C9-C10-C11 -76°, 5.09
3: C1-P2-C4-O5 141°; P2-C4-C6-C7 -57°; C4-C6-C7-O8 113°; C6-C7-C9-C10 -64°; C7-C9-C10-C11 98°, 8.47
4: C1-P2-C4-O5 135°; P2-C4-C6-C7 -163°; C4-C6-C7-O8 -121°; C6-C7-C9-C10 39°; C7-C9-C10-C11 76°, 8.59

**CP(C)C(=O)CC(=O)S(C)(=O)=O**

1: C1-P2-C4-O5 -132°; P2-C4-C6-C7 -160°; C4-C6-C7-O8 -107°; C6-C7-S9-C10 -132°, 0.00
2: C1-P2-C4-O5 20°; P2-C4-C6-C7 -65°; C4-C6-C7-O8 -55°; C6-C7-S9-C10 -172°, 5.29
3: C1-P2-C4-O5 132°; P2-C4-C6-C7 -166°; C4-C6-C7-O8 -100°; C6-C7-S9-C10 -129°, 6.51
4: C1-P2-C4-O5 -130°; P2-C4-C6-C7 159°; C4-C6-C7-O8 95°; C6-C7-S9-C10 153°, 6.58